# Bond lengths and angles (computed, gas phase, atoms numbered as in the SMILES, hydrogens last)

## CC(C)[C@H](CCCc1ccccc1)C[N+](=O)[O-]

bond,length (Å)
C1-C2,1.526
C2-C3,1.526
C2-C4,1.540
C4-C5,1.530
C5-C6,1.529
C6-C7,1.533
C7-C8,1.507
C8:C9,1.397
C9:C10,1.389
C10:C11,1.392
C11:C12,1.389
C12:C13,1.392
C4-C14,1.525
C14-N15,1.492
N15=O16,1.223
N15-O17,1.222
C13:C8,1.394
C1-H18,1.090
C1-H19,1.090
C1-H20,1.090
C2-H21,1.095
C3-H22,1.090
C3-H23,1.090
C3-H24,1.089
C4-H25,1.092
C5-H26,1.091
C5-H27,1.093
C6-H28,1.092
C6-H29,1.092
C7-H30,1.092
C7-H31,1.092
C9-H32,1.083
C10-H33,1.081
C11-H34,1.080
C12-H35,1.081
C13-H36,1.083
C14-H37,1.087
C14-H38,1.085

angle,value (degrees)
C1-C2-C3,110.5
C1-C2-C4,111.1
C3-C2-C4,113.7
C2-C4-C5,113.6
C2-C4-C14,112.1
C5-C4-C14,109.2
C4-C5-C6,115.1
C5-C6-C7,114.4
C6-C7-C8,112.7
C7-C8-C9,120.4
C7-C8-C13,121.2
C9-C8-C13,118.4
C8-C9-C10,120.9
C9-C10-C11,120.1

## C=Cc1cc(C)cc(C(=O)OC)c1

bond,length (Å)
C1=C2,1.336
C2-C3,1.469
C3:C4,1.396
C4:C5,1.395
C5-C6,1.503
C5:C7,1.389
C7:C8,1.396
C8-C9,1.487
C9=O10,1.207
C9-O11,1.343
O11-C12,1.431
C8:C13,1.389
C13:C3,1.398
C1-H14,1.081
C1-H15,1.079
C2-H16,1.084
C4-H17,1.084
C6-H18,1.088
C6-H19,1.089
C6-H20,1.091
C7-H21,1.081
C12-H22,1.087
C12-H23,1.084
C12-H24,1.087
C13-H25,1.079

angle,value (degrees)
C1-C2-C3,126.5
C2-C3-C4,118.8
C2-C3-C13,122.7
C4-C3-C13,118.5
C3-C4-C5,122.2
C4-C5-C6,120.6
C4-C5-C7,118.3
C6-C5-C7,121.0
C5-C7-C8,120.4
C7-C8-C9,117.6
C7-C8-C13,120.6
C9-C8-C13,121.8
C8-C9-O10,124.3
C8-C9-O11,112.6

## CSC/N=C/CC(C)=O

bond,length (Å)
C1-S2,1.801
S2-C3,1.802
C3-N4,1.449
N4=C5,1.269
C5-C6,1.498
C6-C7,1.525
C7-C8,1.503
C7=O9,1.210
C1-H10,1.086
C1-H11,1.088
C1-H12,1.087
C3-H13,1.089
C3-H14,1.095
C5-H15,1.096
C6-H16,1.088
C6-H17,1.089
C8-H18,1.085
C8-H19,1.091
C8-H20,1.091

angle,value (degrees)
C1-S2-C3,98.7
S2-C3-N4,111.1
C3-N4-C5,116.6
N4-C5-C6,121.3
C5-C6-C7,108.3
C6-C7-C8,115.9
C6-C7-O9,121.0
C8-C7-O9,123.0

## CSC/N=C\CC(C)=O

bond,length (Å)
C1-S2,1.801
S2-C3,1.813
C3-N4,1.455
N4=C5,1.271
C5-C6,1.501
C6-C7,1.524
C7-C8,1.503
C7=O9,1.210
C1-H10,1.088
C1-H11,1.087
C1-H12,1.087
C3-H13,1.093
C3-H14,1.087
C5-H15,1.086
C6-H16,1.094
C6-H17,1.089
C8-H18,1.085
C8-H19,1.090
C8-H20,1.090

angle,value (degrees)
C1-S2-C3,99.6
S2-C3-N4,115.3
C3-N4-C5,119.8
N4-C5-C6,128.0
C5-C6-C7,111.4
C6-C7-C8,115.8
C6-C7-O9,121.4
C8-C7-O9,122.8

## COC(=O)C[C@](O)(Cl)C#N

bond,length (Å)
C1-O2,1.439
O2-C3,1.324
C3=O4,1.211
C3-C5,1.507
C5-C6,1.529
C6-O7,1.368
C6-Cl8,1.825
C6-C9,1.471
C9#N10,1.155
C1-H11,1.086
C1-H12,1.086
C1-H13,1.083
C5-H14,1.086
C5-H15,1.092
O7-H16,0.974

angle,value (degrees)
C1-O2-C3,114.8
O2-C3-O4,124.0
O2-C3-C5,112.0
O4-C3-C5,124.0
C3-C5-C6,111.0
C5-C6-O7,113.8
C5-C6-Cl8,107.1
C5-C6-C9,109.7
O7-C6-Cl8,111.3
O7-C6-C9,108.5
Cl8-C6-C9,106.2
C6-C9-N10,176.8

## CO/C(CBr)=N/CCC(=O)O

bond,length (Å)
C1-O2,1.426
O2-C3,1.346
C3-C4,1.499
C4-Br5,1.948
C3=N6,1.266
N6-C7,1.450
C7-C8,1.518
C8-C9,1.502
C9=O10,1.205
C9-O11,1.346
C1-H12,1.084
C1-H13,1.088
C1-H14,1.088
C4-H15,1.082
C4-H16,1.082
C7-H17,1.090
C7-H18,1.092
C8-H19,1.089
C8-H20,1.092
O11-H21,0.966

angle,value (degrees)
C1-O2-C3,115.5
O2-C3-C4,110.0
O2-C3-N6,121.1
C4-C3-N6,128.9
C3-C4-Br5,110.0
C3-N6-C7,119.9
N6-C7-C8,109.4
C7-C8-C9,112.0
C8-C9-O10,125.7
C8-C9-O11,111.9
O10-C9-O11,122.3